Tautomers (computed, gas phase, 298.15 K, machine-learned potential, ±2 kJ/mol)

| tautomer A | tautomer B | ΔH (A to B) (kJ/mol) | ΔG (A to B) (kJ/mol) |
| --- | --- | --- | --- |
| CCC1CC(CO)C(=O)O1 | CCC1CC(CO)=C(O)O1 | 106 | 102 |
| CCC1CC(CO)OC1=O | CCC1=C(O)OC(CO)C1 | 102 | 99 |
| CCC1CC(Cc2ccccc2)C(=O)O1 | CCC1CC(Cc2ccccc2)=C(O)O1 | 103 | 98 |
| CCC1CC(Cc2ccccc2)OC1=O | CCC1=C(O)OC(Cc2ccccc2)C1 | 103 | 98 |